## Conformers (computed, gas phase, atoms numbered as in the SMILES, hydrogens last, machine-learned potential, ±0.4 kJ/mol)

### CC(C)(C)COCC1CC1

| conformer | shape | relative energy (kJ/mol) |
| --- | --- | --- |
| 1 | C1-C2-C5-O6 60°; C2-C5-O6-C7 179°; C5-O6-C7-C8 -179°; O6-C7-C8-C9 -152° | 0.00 |
| 2 | C1-C2-C5-O6 180°; C2-C5-O6-C7 -180°; C5-O6-C7-C8 179°; O6-C7-C8-C9 36° | 1.11 |
| 3 | C1-C2-C5-O6 -62°; C2-C5-O6-C7 173°; C5-O6-C7-C8 66°; O6-C7-C8-C9 -164° | 1.87 |
| 4 | C1-C2-C5-O6 60°; C2-C5-O6-C7 172°; C5-O6-C7-C8 66°; O6-C7-C8-C9 141° | 3.22 |

### OC[C@@H](S/C=N/O)c1cnncn1

| conformer | shape | relative energy (kJ/mol) |
| --- | --- | --- |
| 1 | H14-O1-C2-C3 -54°; O1-C2-C3-S4 -50°; C2-C3-S4-C5 -159°; C3-S4-C5-N6 1°; C5-N6-O7-H19 178°; hydrogen bond O1-H···N13 2.08 Å | 0.00 |
| 2 | H14-O1-C2-C3 73°; O1-C2-C3-S4 179°; C2-C3-S4-C5 -139°; C3-S4-C5-N6 -5°; C5-N6-O7-H19 -179°; hydrogen bond O1-H···N13 2.19 Å | 3.58 |
| 3 | H14-O1-C2-C3 176°; O1-C2-C3-S4 177°; C2-C3-S4-C5 -83°; C3-S4-C5-N6 2°; C5-N6-O7-H19 180° | 9.77 |
| 4 | H14-O1-C2-C3 -64°; O1-C2-C3-S4 -60°; C2-C3-S4-C5 73°; C3-S4-C5-N6 100°; C5-N6-O7-H19 -179°; hydrogen bond O1-H···N13 2.10 Å | 11.23 |
| 5 | H14-O1-C2-C3 75°; O1-C2-C3-S4 174°; C2-C3-S4-C5 67°; C3-S4-C5-N6 -157°; C5-N6-O7-H19 -179°; hydrogen bond O1-H···N13 2.25 Å | 11.29 |